Computed electron affinities of radicals (gas phase, 298.15 K, machine-learned potential, ±3 kJ/mol)

radical	anion	electron affinity (kJ/mol)
[O]C(=O)c1cc(Br)cc(C2CC2)n1	O=C([O-])c1cc(Br)cc(C2CC2)n1	364
[O]Cc1cc2ccc(C(F)(F)F)cc2o1	[O-]Cc1cc2ccc(C(F)(F)F)cc2o1	254
[O]CC1CCCC1C1CC1	[O-]CC1CCCC1C1CC1	193
COC(=O)c1cccc(C(=O)[N]CC(=O)O)c1	COC(=O)c1cccc(C(=O)[N-]CC(=O)O)c1	387
COC(=O)c1cccc(C(=O)N[CH]C(=O)O)c1	COC(=O)c1cccc(C(=O)N[CH-]C(=O)O)c1	194
COC(=O)c1cccc(C(=O)NCC([O])=O)c1	COC(=O)c1cccc(C(=O)NCC(=O)[O-])c1	406
CNC([N]c1cnc(N=Nc2nccs2)cn1)C1CCNCC1	CNC([N-]c1cnc(N=Nc2nccs2)cn1)C1CCNCC1	311
CNC(Nc1cnc(N=Nc2nccs2)cn1)C1CC[N]CC1	CNC(Nc1cnc(N=Nc2nccs2)cn1)C1CC[N-]CC1	169
C=CC1=CC=C(F)[N]1	C=Cc1ccc(F)[n-]1	214